Computed conformers of C/C=N/CBr (isolated molecules, atoms numbered as in the SMILES, hydrogens last, from a machine-learned potential, ±0.004 eV):

{"conformer": "1", "shape": "C2-N3-C4-Br5 -111°", "relative_energy_ev": 0.000}
{"conformer": "2", "shape": "C2-N3-C4-Br5 -179°", "relative_energy_ev": 0.126}